**Geometry and vibrations (computed, isolated molecules, Å, at the energy minimum)**

N#CC[C@@H](CCl)c1ccccc1, C10H10ClN

Vibrational wavenumbers, cm⁻¹: 32, 59, 82, 107, 149, 196, 252, 285, 304, 369, 411, 426, 524, 572, 624, 660, 713, 756, 769, 792, 860, 878, 912, 933, 956, 991, 1010, 1018, 1033, 1055, 1101, 1122, 1176, 1185, 1208, 1217, 1246, 1284, 1317, 1330, 1356, 1386, 1389, 1473, 1489, 1492, 1535, 1632, 1654, 2296, 3062, 3073, 3094, 3121, 3160, 3170, 3186, 3194, 3203, 3211
Zero-point energy: 4.779 eV
Entropy at 298.15 K (vibrations below 60 cm^-1 counted as 60): 442.6 J/(mol K)
Rotational constants (GHz): 1.357, 0.502, 0.428

22
N#CC[C@@H](CCl)c1ccccc1
N -1.215 -3.109 -0.742
C -1.132 -2.069 -1.242
C -1.053 -0.731 -1.825
C -1.028 0.378 -0.756
C -2.246 0.323 0.153
Cl -3.756 0.569 -0.771
C 0.249 0.366 0.055
C 0.486 -0.588 1.046
C 1.678 -0.579 1.762
C 2.649 0.380 1.497
C 2.421 1.335 0.513
C 1.228 1.327 -0.200
H -0.153 -0.668 -2.436
H -1.917 -0.595 -2.475
H -1.067 1.322 -1.302
H -2.340 -0.639 0.650
H -2.199 1.111 0.899
H -0.249 -1.353 1.257
H 1.848 -1.325 2.524
H 3.574 0.385 2.055
H 3.169 2.086 0.302
H 1.054 2.074 -0.964

N#CC[C@@H](S)c1ccccc1, C9H9NS

Vibrational wavenumbers, cm⁻¹: 40, 72, 85, 133, 206, 260, 275, 285, 372, 383, 410, 506, 530, 612, 626, 700, 711, 770, 821, 859, 926, 945, 963, 967, 990, 1009, 1019, 1048, 1060, 1104, 1175, 1200, 1204, 1218, 1268, 1307, 1334, 1354, 1387, 1465, 1490, 1534, 1634, 1653, 2296, 2687, 3060, 3084, 3118, 3176, 3177, 3190, 3200, 3211
Zero-point energy: 4.222 eV
Entropy at 298.15 K (vibrations below 60 cm^-1 counted as 60): 424.9 J/(mol K)
Rotational constants (GHz): 2.106, 0.526, 0.497

20
N#CC[C@@H](S)c1ccccc1
N 1.857 -2.144 -3.603
C 1.329 -1.385 -2.908
C 0.672 -0.461 -1.987
C 0.624 -1.018 -0.557
S 2.290 -1.266 0.140
C -0.128 -0.082 0.355
C 0.321 1.222 0.568
C -0.388 2.083 1.397
C -1.552 1.649 2.024
C -2.001 0.350 1.821
C -1.290 -0.511 0.990
H -0.345 -0.279 -2.339
H 1.209 0.487 -2.000
H 0.114 -1.980 -0.571
H 2.723 -2.114 -0.803
H 1.235 1.562 0.098
H -0.029 3.090 1.555
H -2.101 2.318 2.671
H -2.900 0.003 2.309
H -1.639 -1.524 0.838